## Computed enthalpies of isomers of C9H13NO2S (isolated molecules, 298.15 K, ±1 kJ/mol)

| isomer | relative enthalpy (kJ/mol) |
| --- | --- |
| NC(=O)[C@H]1C[C@@H]2CO[C@H]2S[C@@H]2C[C@H]21 | 32.3 |
| NC(=O)[C@H]1C[C@H]2CO[C@@H]2S[C@@H]2C[C@@H]21 | 14.5 |
| NC(=O)[C@H]1C[C@@H]2CO[C@H]2S[C@H]2C[C@@H]21 | 43.9 |
| NC(=O)[C@H]1C[C@H]2CO[C@H]2S[C@@H]2C[C@@H]21 | 0.0 |